Molecules relaxed and distorted: calculated positions (bohr); atoms in the order of the SMILES, hydrogens last

## O=C(O)N(c1ccco1)C1CCC1

Relaxed:
atom x y z
O1 0.969 3.043 5.164
C2 -0.524 2.835 3.453
O3 -2.619 4.288 3.255
N4 -0.324 1.149 1.503
C5 1.787 -0.422 1.500
C6 4.079 -0.248 0.373
C7 5.411 -2.505 1.039
C8 3.811 -3.860 2.511
O9 1.581 -2.629 2.807
C10 -2.156 0.934 -0.544
C11 -2.808 -1.708 -1.568
C12 -3.102 -0.463 -4.194
C13 -1.404 1.717 -3.245
H14 -2.561 5.374 4.714
H15 4.735 1.313 -0.749
H16 7.300 -3.035 0.510
H17 3.971 -5.648 3.456
H18 -3.857 1.917 0.039
H19 -4.409 -2.690 -0.735
H20 -1.153 -2.931 -1.529
H21 -2.454 -1.528 -5.823
H22 -5.032 0.171 -4.515
H23 0.580 1.288 -3.585
H24 -1.818 3.641 -3.837

0.0105 hartree higher:
atom x y z
O1 1.007 3.023 5.199
C2 -0.529 2.842 3.447
O3 -2.581 4.239 3.189
N4 -0.303 1.148 1.489
C5 1.786 -0.406 1.498
C6 4.047 -0.236 0.388
C7 5.420 -2.449 1.084
C8 3.816 -3.832 2.456
O9 1.542 -2.578 2.784
C10 -2.154 0.925 -0.517
C11 -2.759 -1.706 -1.516
C12 -3.112 -0.466 -4.198
C13 -1.398 1.731 -3.235
H14 -2.595 5.435 4.663
H15 4.712 1.337 -0.748
H16 7.311 -3.003 0.548
H17 3.981 -5.739 3.451
H18 -3.904 1.897 0.056
H19 -4.354 -2.689 -0.727
H20 -1.073 -2.898 -1.542
H21 -2.476 -1.555 -5.774
H22 -5.043 0.106 -4.562
H23 0.556 1.240 -3.652
H24 -1.800 3.637 -3.824

## [SiH3][C@@H]1C[C@H]1/C=C/CCl

0.1159 hartree higher:
atom x y z
Si1 3.541 -2.667 3.822
C2 1.203 -2.091 1.170
C3 2.480 -2.189 -1.464
C4 1.566 0.542 -0.609
C5 -0.727 1.972 -1.442
C6 -2.830 1.602 -0.668
C7 -5.133 3.147 -1.922
Cl8 -7.218 1.116 -3.256
H9 5.904 -1.373 3.100
H10 3.616 -5.372 4.356
H11 2.449 -1.107 6.163
H12 -0.479 -2.651 1.410
H13 1.052 -2.803 -2.775
H14 4.149 -2.679 -1.668
H15 3.392 1.390 0.042
H16 -0.220 3.228 -2.972
H17 -3.420 0.554 0.964
H18 -6.052 4.389 -0.314
H19 -4.415 4.530 -3.222

Relaxed:
atom x y z
Si1 3.488 -2.460 3.836
C2 1.328 -1.886 1.150
C3 2.335 -2.097 -1.523
C4 1.693 0.452 -0.447
C5 -0.482 1.867 -1.489
C6 -2.864 1.717 -0.680
C7 -4.956 3.166 -1.864
Cl8 -7.227 1.058 -3.269
H9 6.000 -1.463 3.130
H10 3.720 -5.186 4.385
H11 2.608 -1.162 6.144
H12 -0.613 -2.495 1.365
H13 1.062 -2.851 -2.929
H14 4.306 -2.557 -1.791
H15 3.312 1.620 0.016
H16 -0.060 3.113 -3.066
H17 -3.360 0.505 0.892
H18 -6.012 4.270 -0.493
H19 -4.279 4.389 -3.364

## CCC(=O)/C=C/Cl

Relaxed:
atom x y z
C1 3.829 1.214 -1.709
C2 1.583 -0.527 -1.349
C3 -0.328 0.469 0.520
O4 -0.079 2.486 1.581
C5 -2.561 -1.183 0.971
C6 -4.379 -0.414 2.530
Cl7 -7.026 -2.171 3.163
H8 5.146 0.422 -3.074
H9 3.218 3.059 -2.379
H10 4.820 1.502 0.067
H11 2.168 -2.400 -0.701
H12 0.583 -0.852 -3.129
H13 -2.683 -2.984 0.016
H14 -4.290 1.383 3.494

0.0158 hartree higher:
atom x y z
C1 3.883 1.255 -1.636
C2 1.599 -0.543 -1.403
C3 -0.345 0.475 0.506
O4 -0.060 2.506 1.566
C5 -2.555 -1.103 0.987
C6 -4.353 -0.278 2.435
Cl7 -7.107 -1.974 3.198
H8 5.160 0.446 -3.052
H9 3.398 3.030 -2.366
H10 4.749 1.448 0.113
H11 2.241 -2.421 -0.757
H12 0.519 -0.810 -3.306
H13 -2.551 -3.094 0.087
H14 -4.318 1.424 3.587

## C=C(CCl)CO/C=C/CO

0.0603 hartree higher:
atom x y z
C1 6.221 1.336 0.364
C2 4.252 1.040 -1.013
C3 3.926 2.025 -3.496
Cl4 3.295 -0.869 -5.682
C5 1.835 -0.082 0.277
O6 -0.135 1.778 -0.013
C7 -2.636 1.179 0.748
C8 -3.151 -1.213 1.582
C9 -5.829 -1.727 2.570
O10 -6.916 -3.768 1.133
H11 7.826 1.837 -0.496
H12 6.524 0.592 2.360
H13 5.918 2.437 -4.310
H14 2.350 3.139 -3.926
H15 2.142 -0.536 2.282
H16 1.118 -1.680 -0.829
H17 -4.003 2.723 0.381
H18 -1.786 -2.576 1.756
H19 -7.082 0.017 2.397
H20 -6.162 -1.948 4.588
H21 -6.829 -3.406 -0.614

Relaxed:
atom x y z
C1 6.210 1.117 0.432
C2 4.080 0.970 -0.903
C3 3.968 1.830 -3.587
Cl4 3.292 -0.769 -5.666
C5 1.703 -0.086 0.200
O6 -0.238 1.747 -0.125
C7 -2.568 1.047 0.659
C8 -3.259 -1.130 1.737
C9 -5.947 -1.581 2.461
O10 -7.052 -3.608 1.079
H11 7.941 1.801 -0.407
H12 6.270 0.547 2.393
H13 5.757 2.627 -4.193
H14 2.453 3.182 -3.872
H15 1.952 -0.504 2.205
H16 1.163 -1.821 -0.786
H17 -3.919 2.545 0.324
H18 -1.929 -2.644 2.074
H19 -7.039 0.158 2.215
H20 -6.096 -2.140 4.435
H21 -6.746 -3.290 -0.679